Bonds broken and formed (calculated, isolated molecules, 298.15 K, bond dissociation enthalpies in kcal/mol, from a machine-learned potential, ±0.6 kcal/mol):

C#CCC(=O)OCCc1ccccc1 + Cl -> C#CCCl + O=COCCc1ccccc1
Broken: C-C in C#CCC(=O)OCCc1ccccc1 79.8, Cl-H in Cl 103.0
Formed: C-Cl in C#CCCl 69.6, C-H in O=COCCc1ccccc1 99.1
ΔH = 182.8 - 168.7 = 14.1 kcal/mol

FC(F)(F)C=CCC1CCC1 + O -> OC(F)(F)F + C=CCC1CCC1
Broken: C-C in FC(F)(F)C=CCC1CCC1 110.4, O-H in O 118.6
Formed: C-O in OC(F)(F)F 114.6, C-H in C=CCC1CCC1 111.1
ΔH = 229.0 - 225.7 = 3.3 kcal/mol

CC#CCC(=O)C(O)c1ccccc1 + ClCl -> CC#CCC(=O)C(O)c1ccc(Cl)cc1 + Cl
Broken: C-H in CC#CCC(=O)C(O)c1ccccc1 112.9, Cl-Cl in ClCl 57.8
Formed: C-Cl in CC#CCC(=O)C(O)c1ccc(Cl)cc1 97.1, H-Cl in Cl 103.0
ΔH = 170.7 - 200.1 = -29.4 kcal/mol